Enthalpies of homolysis of C=CC1CCC(OC(C)=O)CC1 (computed, gas phase, 298.15 K, ±2 kJ/mol):

bond	radicals formed	enthalpy of homolysis (kJ/mol)
C-H	[CH]=CC1CCC(OC(C)=O)CC1 + [H]	464.7
C-H	C=[C]C1CCC(OC(C)=O)CC1 + [H]	452.0
C-O	C=CC1CCC([O])CC1 + C[C]=O	422.8
C-H	C=CC1C[CH]C(OC(C)=O)CC1 + [H]	419.1
C-C	[CH]=C + CC(=O)OC1CC[CH]CC1	418.6
C-H	C=CC1CC[C](OC(C)=O)CC1 + [H]	416.7
C-H	C=CC1[CH]CC(OC(C)=O)CC1 + [H]	416.3
C-H	[CH2]C(=O)OC1CCC(C=C)CC1 + [H]	413.8
C-C	C=CC1CCC(O[C]=O)CC1 + [CH3]	391.9
C-O	C=CC1CC[CH]CC1 + CC([O])=O	380.6
C-H	C=C[C]1CCC(OC(C)=O)CC1 + [H]	351.7